# Calculated conformers of COCCNC(=O)CC(F)(F)F (isolated molecules, atoms numbered as in the SMILES, hydrogens last, ±0.004 eV)

conformer,shape,relative energy (eV)
1,C1-O2-C3-C4 -174°; O2-C3-C4-N5 61°; C3-C4-N5-C6 91°; C4-N5-C6-O7 11°; N5-C6-C8-C9 61°,0.000
2,C1-O2-C3-C4 -178°; O2-C3-C4-N5 58°; C3-C4-N5-C6 127°; C4-N5-C6-O7 5°; N5-C6-C8-C9 60°,0.003
3,C1-O2-C3-C4 179°; O2-C3-C4-N5 -58°; C3-C4-N5-C6 -139°; C4-N5-C6-O7 3°; N5-C6-C8-C9 52°,0.013
4,C1-O2-C3-C4 -177°; O2-C3-C4-N5 62°; C3-C4-N5-C6 90°; C4-N5-C6-O7 5°; N5-C6-C8-C9 -43°,0.015
5,C1-O2-C3-C4 -71°; O2-C3-C4-N5 -51°; C3-C4-N5-C6 -167°; C4-N5-C6-O7 6°; N5-C6-C8-C9 59°,0.058